**Tautomeric equilibria, calculated (gas phase, 298.15 K, machine-learned potential, ±0.04 eV)**

tautomer A: tautomer B; ΔH (A to B) (eV); ΔG (A to B) (eV)
COC(OC(=O)c1cn[nH]c1)Oc1cccc(CCO)c1: COC(OC(=O)C1C=NN=C1)Oc1cccc(CCO)c1; 1.049; 1.049
COC(OC(=O)c1cn[nH]c1)Oc1cccc(CCO)c1: COC(OC(O)=C1C=NN=C1)Oc1cccc(CCO)c1; 1.599; 1.608
COC(OC(F)(F)F)c1nnc[nH]1: COC(OC(F)(F)F)c1nc[nH]n1; -0.160; -0.157
COC(OC(F)(F)F)c1nnc[nH]1: COC(OC(F)(F)F)c1ncn[nH]1; -0.223; -0.217
COC(Oc1c(NC(C)=O)cc(C)c(C)c1[N+](=O)[O-])OC(F)(F)F: C=C(O)Nc1cc(C)c(C)c([N+](=O)[O-])c1OC(OC)OC(F)(F)F; 1.101; 1.131
COC(Oc1c(NC(C)=O)cc(C)c(C)c1[N+](=O)[O-])OC(F)(F)F: COC(Oc1c(N=C(C)O)cc(C)c(C)c1[N+](=O)[O-])OC(F)(F)F; 0.499; 0.526
COC1(B(O)O)C(C#N)OCC1S(=O)(=O)Nc1ccccn1: COC1(B(O)O)C(C#N)OCC1S(=O)(=O)N=c1cccc[nH]1; 0.253; 0.251